## Calculated enthalpies of homolysis (gas phase, 298.15 K, ±0.02 eV)

### O=[N+]([O-])CSC[N+](=O)[O-]

| bond | radicals formed | enthalpy of homolysis (eV) |
| --- | --- | --- |
| C-H | O=[N+]([O-])[CH]SC[N+](=O)[O-] + hydrogen atom ([H]) | 4.065 |
| C-S | [CH2][N+](=O)[O-] + O=[N+]([O-])C[S] | 3.169 |
| C-N | O=[N+][O-] + [CH2]SC[N+](=O)[O-] | 2.274 |

### CSc1cc(F)ccn1

| bond | radicals formed | enthalpy of homolysis (eV) |
| --- | --- | --- |
| C-F | CSc1c[c]ccn1 + fluorine atom ([F]) | 5.473 |
| C-H | CSc1cc(F)[c]cn1 + hydrogen atom ([H]) | 5.056 |
| C-H | CSc1[c]c(F)ccn1 + hydrogen atom ([H]) | 5.037 |
| C-H | CSc1cc(F)c[c]n1 + hydrogen atom ([H]) | 4.685 |
| C-H | [CH2]Sc1cc(F)ccn1 + hydrogen atom ([H]) | 4.117 |
| C-S | C[S] + Fc1c[c]ncc1 | 3.676 |
| C-S | methyl radical ([CH3]) + Fc1ccnc([S])c1 | 3.245 |

### COC(C(=O)NC(C)=O)c1nonc1C=Nc1cnon1

| bond | radicals formed | enthalpy of homolysis (eV) |
| --- | --- | --- |
| C-H | COC(C(=O)NC(C)=O)c1nonc1C=Nc1[c]non1 + hydrogen atom ([H]) | 5.268 |
| C-C | COC(C(=O)NC(C)=O)c1[c]non1 + [CH]=Nc1cnon1 | 5.123 |
| N-H | COC(C(=O)[N]C(C)=O)c1nonc1C=Nc1cnon1 + hydrogen atom ([H]) | 5.038 |
| C-N | COC([C]=O)c1nonc1C=Nc1cnon1 + CC([NH])=O | 4.615 |
| C-N | COC(C([NH])=O)c1nonc1C=Nc1cnon1 + acetyl radical (C[C]=O) | 4.531 |
| C-H | COC(C(=O)NC(C)=O)c1nonc1[C]=Nc1cnon1 + hydrogen atom ([H]) | 4.477 |
| C-N | COC(C(=O)NC(C)=O)c1nonc1C=[N] + [c]1cnon1 | 4.377 |
| C-C | CO[CH]C(=O)NC(C)=O + [c]1nonc1C=Nc1cnon1 | 4.363 |
| C-H | [CH2]C(=O)NC(=O)C(OC)c1nonc1C=Nc1cnon1 + hydrogen atom ([H]) | 4.273 |
| C-H | [CH2]OC(C(=O)NC(C)=O)c1nonc1C=Nc1cnon1 + hydrogen atom ([H]) | 4.266 |
| C-C | COC(C(=O)N[C]=O)c1nonc1C=Nc1cnon1 + methyl radical ([CH3]) | 3.994 |
| C-H | CO[C](C(=O)NC(C)=O)c1nonc1C=Nc1cnon1 + hydrogen atom ([H]) | 3.792 |
| C-O | methyl radical ([CH3]) + CC(=O)NC(=O)C([O])c1nonc1C=Nc1cnon1 | 3.723 |
| C-O | methoxy radical (C[O]) + CC(=O)NC(=O)[CH]c1nonc1C=Nc1cnon1 | 3.461 |
| C-C | CO[CH]c1nonc1C=Nc1cnon1 + CC(=O)N[C]=O | 3.231 |